**Bond dissociation enthalpy by substituent, computed (gas phase, 298.15 K, from a machine-learned potential, ±0.5 kcal/mol)**

substituent: molecule; product; bond dissociation enthalpy (kcal/mol)
isopropyl: CC(C)CC(=O)c1cccc(C#N)c1; CC(C)CC(=O)c1c[c]cc(C#N)c1 + [H]; 113.4
hydroxymethyl: N#Cc1cccc(C(=O)CCO)c1; N#Cc1c[c]cc(C(=O)CCO)c1 + [H]; 113.5
methylsulfonyl: CS(=O)(=O)CC(=O)c1cccc(C#N)c1; CS(=O)(=O)CC(=O)c1c[c]cc(C#N)c1 + [H]; 113.9
H: CC(=O)c1cccc(C#N)c1; CC(=O)c1c[c]cc(C#N)c1 + [H]; 113.5
methoxycarbonyl: COC(=O)CC(=O)c1cccc(C#N)c1; COC(=O)CC(=O)c1c[c]cc(C#N)c1 + [H]; 113.5
benzyl: N#Cc1cccc(C(=O)CCc2ccccc2)c1; N#Cc1c[c]cc(C(=O)CCc2ccccc2)c1 + [H]; 113.3
acetamido: CC(=O)NCC(=O)c1cccc(C#N)c1; CC(=O)NCC(=O)c1c[c]cc(C#N)c1 + [H]; 113.7
ethynyl: C#CCC(=O)c1cccc(C#N)c1; C#CCC(=O)c1c[c]cc(C#N)c1 + [H]; 113.5
amino: N#Cc1cccc(C(=O)CN)c1; N#Cc1c[c]cc(C(=O)CN)c1 + [H]; 113.4
chloro: N#Cc1cccc(C(=O)CCl)c1; N#Cc1c[c]cc(C(=O)CCl)c1 + [H]; 113.6
vinyl: C=CCC(=O)c1cccc(C#N)c1; C=CCC(=O)c1c[c]cc(C#N)c1 + [H]; 113.4
mercapto: N#Cc1cccc(C(=O)CS)c1; N#Cc1c[c]cc(C(=O)CS)c1 + [H]; 113.5
trifluoromethyl: N#Cc1cccc(C(=O)CC(F)(F)F)c1; N#Cc1c[c]cc(C(=O)CC(F)(F)F)c1 + [H]; 113.7
tert-butyl: CC(C)(C)CC(=O)c1cccc(C#N)c1; CC(C)(C)CC(=O)c1c[c]cc(C#N)c1 + [H]; 113.3
nitro: N#Cc1cccc(C(=O)C[N+](=O)[O-])c1; N#Cc1c[c]cc(C(=O)C[N+](=O)[O-])c1 + [H]; 113.9
acetoxy: CC(=O)OCC(=O)c1cccc(C#N)c1; CC(=O)OCC(=O)c1c[c]cc(C#N)c1 + [H]; 113.6
fluoro: N#Cc1cccc(C(=O)CF)c1; N#Cc1c[c]cc(C(=O)CF)c1 + [H]; 113.6
bromo: N#Cc1cccc(C(=O)CBr)c1; N#Cc1c[c]cc(C(=O)CBr)c1 + [H]; 113.6
methyl: CCC(=O)c1cccc(C#N)c1; CCC(=O)c1c[c]cc(C#N)c1 + [H]; 113.4
cyano: N#CCC(=O)c1cccc(C#N)c1; N#CCC(=O)c1c[c]cc(C#N)c1 + [H]; 113.9
carbamoyl: N#Cc1cccc(C(=O)CC(N)=O)c1; N#Cc1c[c]cc(C(=O)CC(N)=O)c1 + [H]; 113.8
cyclopropyl: N#Cc1cccc(C(=O)CC2CC2)c1; N#Cc1c[c]cc(C(=O)CC2CC2)c1 + [H]; 113.4
phenyl: N#Cc1cccc(C(=O)Cc2ccccc2)c1; N#Cc1c[c]cc(C(=O)Cc2ccccc2)c1 + [H]; 113.4
formyl: N#Cc1cccc(C(=O)CC=O)c1; N#Cc1c[c]cc(C(=O)CC=O)c1 + [H]; 113.7
aminomethyl: N#Cc1cccc(C(=O)CCN)c1; N#Cc1c[c]cc(C(=O)CCN)c1 + [H]; 113.4
methoxy: COCC(=O)c1cccc(C#N)c1; COCC(=O)c1c[c]cc(C#N)c1 + [H]; 113.4
acetyl: CC(=O)CC(=O)c1cccc(C#N)c1; CC(=O)CC(=O)c1c[c]cc(C#N)c1 + [H]; 113.6
carboxy: N#Cc1cccc(C(=O)CC(=O)O)c1; N#Cc1c[c]cc(C(=O)CC(=O)O)c1 + [H]; 113.5
ethyl: CCCC(=O)c1cccc(C#N)c1; CCCC(=O)c1c[c]cc(C#N)c1 + [H]; 113.4
dimethylamino: CN(C)CC(=O)c1cccc(C#N)c1; CN(C)CC(=O)c1c[c]cc(C#N)c1 + [H]; 113.3
methylthio: CSCC(=O)c1cccc(C#N)c1; CSCC(=O)c1c[c]cc(C#N)c1 + [H]; 113.4
hydroxy: N#Cc1cccc(C(=O)CO)c1; N#Cc1c[c]cc(C(=O)CO)c1 + [H]; 113.7

methoxy: CON1CCN(OC)CC1; CON1[CH]CN(OC)CC1 + [H]; 96.1
ethyl: CCN1CCN(OC)CC1; CCN1[CH]CN(OC)CC1 + [H]; 93.1
acetamido: CON1CCN(NC(C)=O)CC1; CON1C[CH]N(NC(C)=O)CC1 + [H]; 94.9
dimethylamino: CON1CCN(N(C)C)CC1; CON1C[CH]N(N(C)C)CC1 + [H]; 93.0
carbamoyl: CON1CCN(C(N)=O)CC1; CON1C[CH]N(C(N)=O)CC1 + [H]; 92.2
methylsulfonyl: CON1CCN(S(C)(=O)=O)CC1; CON1C[CH]N(S(C)(=O)=O)CC1 + [H]; 95.5
methyl: CON1CCN(C)CC1; CON1C[CH]N(C)CC1 + [H]; 93.1
nitro: CON1CCN([N+](=O)[O-])CC1; CON1C[CH]N([N+](=O)[O-])CC1 + [H]; 94.2
formyl: CON1CCN(C=O)CC1; CON1C[CH]N(C=O)CC1 + [H]; 94.3
mercapto: CON1CCN(S)CC1; CON1C[CH]N(S)CC1 + [H]; 94.7
ethynyl: C#CN1CCN(OC)CC1; C#CN1[CH]CN(OC)CC1 + [H]; 94.5
carboxy: CON1CCN(C(=O)O)CC1; CON1C[CH]N(C(=O)O)CC1 + [H]; 94.6
tert-butyl: CON1CCN(C(C)(C)C)CC1; CON1C[CH]N(C(C)(C)C)CC1 + [H]; 92.0
acetoxy: CON1CCN(OC(C)=O)CC1; CON1C[CH]N(OC(C)=O)CC1 + [H]; 96.1
H: CON1CCNCC1; CON1C[CH]NCC1 + [H]; 92.9
acetyl: CON1CCN(C(C)=O)CC1; CON1C[CH]N(C(C)=O)CC1 + [H]; 94.4
methoxycarbonyl: COC(=O)N1CCN(OC)CC1; COC(=O)N1[CH]CN(OC)CC1 + [H]; 95.5
hydroxy: CON1CCN(O)CC1; CON1C[CH]N(O)CC1 + [H]; 96.3
aminomethyl: CON1CCN(CN)CC1; CON1C[CH]N(CN)CC1 + [H]; 93.2
benzyl: CON1CCN(Cc2ccccc2)CC1; CON1C[CH]N(Cc2ccccc2)CC1 + [H]; 93.6
cyano: CON1CCN(C#N)CC1; CON1C[CH]N(C#N)CC1 + [H]; 95.8
trifluoromethyl: CON1CCN(C(F)(F)F)CC1; CON1C[CH]N(C(F)(F)F)CC1 + [H]; 95.4
phenyl: CON1CCN(c2ccccc2)CC1; CON1C[CH]N(c2ccccc2)CC1 + [H]; 91.3
methylthio: CON1CCN(SC)CC1; CON1C[CH]N(SC)CC1 + [H]; 93.8
cyclopropyl: CON1CCN(C2CC2)CC1; CON1C[CH]N(C2CC2)CC1 + [H]; 94.9
isopropyl: CON1CCN(C(C)C)CC1; CON1C[CH]N(C(C)C)CC1 + [H]; 91.9
amino: CON1CCN(N)CC1; CON1C[CH]N(N)CC1 + [H]; 94.0
hydroxymethyl: CON1CCN(CO)CC1; CON1C[CH]N(CO)CC1 + [H]; 95.4
vinyl: C=CN1CCN(OC)CC1; C=CN1[CH]CN(OC)CC1 + [H]; 92.1

mercapto: O=Cc1nc(S)c[nH]1; O=CC1=NC(S)=C[N]1 + [H]; 93.4
bromo: O=Cc1nc(Br)c[nH]1; O=CC1=NC(Br)=C[N]1 + [H]; 98.6
hydroxymethyl: O=Cc1nc(CO)c[nH]1; O=CC1=NC(CO)=C[N]1 + [H]; 99.0
formyl: O=Cc1c[nH]c(C=O)n1; O=CC1=C[N]C(C=O)=N1 + [H]; 104.2
carbamoyl: NC(=O)c1c[nH]c(C=O)n1; NC(=O)C1=C[N]C(C=O)=N1 + [H]; 103.0
cyano: N#Cc1c[nH]c(C=O)n1; N#CC1=C[N]C(C=O)=N1 + [H]; 104.3
methoxycarbonyl: COC(=O)c1c[nH]c(C=O)n1; COC(=O)C1=C[N]C(C=O)=N1 + [H]; 104.3
dimethylamino: CN(C)c1c[nH]c(C=O)n1; CN(C)C1=C[N]C(C=O)=N1 + [H]; 83.8
methylsulfonyl: CS(=O)(=O)c1c[nH]c(C=O)n1; CS(=O)(=O)C1=C[N]C(C=O)=N1 + [H]; 104.2
acetamido: CC(=O)Nc1c[nH]c(C=O)n1; CC(=O)NC1=C[N]C(C=O)=N1 + [H]; 94.0
fluoro: O=Cc1nc(F)c[nH]1; O=CC1=NC(F)=C[N]1 + [H]; 97.6
isopropyl: CC(C)c1c[nH]c(C=O)n1; CC(C)C1=C[N]C(C=O)=N1 + [H]; 99.4
methylthio: CSc1c[nH]c(C=O)n1; CSC1=C[N]C(C=O)=N1 + [H]; 90.2
amino: Nc1c[nH]c(C=O)n1; NC1=C[N]C(C=O)=N1 + [H]; 87.1
H: O=Cc1ncc[nH]1; O=CC1=NC=C[N]1 + [H]; 102.2
hydroxy: O=Cc1nc(O)c[nH]1; O=CC1=NC(O)=C[N]1 + [H]; 92.0
chloro: O=Cc1nc(Cl)c[nH]1; O=CC1=NC(Cl)=C[N]1 + [H]; 98.4
nitro: O=Cc1nc([N+](=O)[O-])c[nH]1; O=CC1=NC([N+](=O)[O-])=C[N]1 + [H]; 106.4
ethyl: CCc1c[nH]c(C=O)n1; CCC1=C[N]C(C=O)=N1 + [H]; 99.3
vinyl: C=Cc1c[nH]c(C=O)n1; C=CC1=C[N]C(C=O)=N1 + [H]; 96.5
cyclopropyl: O=Cc1nc(C2CC2)c[nH]1; O=CC1=NC(C2CC2)=C[N]1 + [H]; 96.4
trifluoromethyl: O=Cc1nc(C(F)(F)F)c[nH]1; O=CC1=NC(C(F)(F)F)=C[N]1 + [H]; 105.9
methoxy: COc1c[nH]c(C=O)n1; COC1=C[N]C(C=O)=N1 + [H]; 89.7
benzyl: O=Cc1nc(Cc2ccccc2)c[nH]1; O=CC1=NC(Cc2ccccc2)=C[N]1 + [H]; 99.3
tert-butyl: CC(C)(C)c1c[nH]c(C=O)n1; CC(C)(C)C1=C[N]C(C=O)=N1 + [H]; 99.5
phenyl: O=Cc1nc(-c2ccccc2)c[nH]1; O=CC1=NC(c2ccccc2)=C[N]1 + [H]; 95.7
acetyl: CC(=O)c1c[nH]c(C=O)n1; CC(=O)C1=C[N]C(C=O)=N1 + [H]; 103.3
carboxy: O=Cc1nc(C(=O)O)c[nH]1; O=CC1=NC(C(=O)O)=C[N]1 + [H]; 104.6
aminomethyl: NCc1c[nH]c(C=O)n1; NCC1=C[N]C(C=O)=N1 + [H]; 99.2
acetoxy: CC(=O)Oc1c[nH]c(C=O)n1; CC(=O)OC1=C[N]C(C=O)=N1 + [H]; 97.7
ethynyl: C#Cc1c[nH]c(C=O)n1; C#CC1=C[N]C(C=O)=N1 + [H]; 99.1